Distorted molecules: computed positions (Å) and forces (eV/Å, ±0.009); atoms in the order of the SMILES, hydrogens last

FC(F)(F)O/C=C/C=N/CCl:

Energy above the relaxed shape: 1.11 eV

| atom | x (Å) | y (Å) | z (Å) | Fx (eV/Å) | Fy (eV/Å) | Fz (eV/Å) |
| --- | --- | --- | --- | --- | --- | --- |
| F1 | -3.59 | -0.60 | 1.28 | 0.58 | 0.17 | -1.44 |
| C2 | -3.38 | -0.92 | -0.05 | 1.57 | -2.70 | 3.22 |
| F3 | -4.50 | -0.81 | -0.63 | -0.72 | 0.23 | -1.21 |
| F4 | -3.00 | -2.29 | 0.03 | -0.66 | 2.33 | -0.59 |
| O5 | -2.40 | -0.20 | -0.63 | -1.58 | 0.09 | -0.69 |
| C6 | -1.19 | -0.23 | -0.08 | 2.68 | 0.04 | 1.79 |
| C7 | -0.12 | 0.44 | -0.58 | -5.84 | 0.29 | -4.03 |
| C8 | 1.10 | 0.41 | -0.02 | 1.12 | -3.62 | 6.23 |
| N9 | 2.09 | 0.95 | -0.45 | 5.02 | 3.49 | -3.67 |
| C10 | 3.36 | 0.90 | 0.21 | -0.15 | 0.74 | -0.62 |
| Cl11 | 4.57 | -0.07 | -0.74 | -0.51 | 0.23 | 0.22 |
| H12 | -1.04 | -0.78 | 0.88 | -0.52 | 0.35 | -0.88 |
| H13 | -0.24 | 0.96 | -1.59 | 0.24 | -0.68 | 1.73 |
| H14 | 1.29 | -0.16 | 0.97 | -1.03 | 0.35 | -0.93 |
| H15 | 3.80 | 1.93 | 0.27 | -0.56 | -1.10 | 0.12 |
| H16 | 3.24 | 0.41 | 1.16 | 0.36 | -0.19 | 0.75 |

C#C[SiH2]OC[C@@H]1CO1:

Energy above the relaxed shape: 0.23 eV

| atom | x (Å) | y (Å) | z (Å) | Fx (eV/Å) | Fy (eV/Å) | Fz (eV/Å) |
| --- | --- | --- | --- | --- | --- | --- |
| C1 | -2.55 | 0.98 | 1.60 | -1.89 | 1.83 | 0.14 |
| C2 | -1.80 | 0.06 | 1.54 | 1.08 | -1.01 | -0.19 |
| Si3 | -0.58 | -1.28 | 1.41 | 0.43 | -1.03 | 0.73 |
| O4 | 0.94 | -0.70 | 1.20 | -0.53 | 0.32 | -0.53 |
| C5 | 1.19 | 0.34 | 0.27 | 1.88 | 0.23 | -0.49 |
| C6 | 1.18 | -0.12 | -1.16 | 1.57 | -2.89 | 0.80 |
| C7 | 0.65 | 0.64 | -2.23 | -0.69 | 0.95 | -0.52 |
| O8 | -0.12 | -0.41 | -1.67 | -0.56 | -0.26 | 0.08 |
| H9 | -3.31 | 1.76 | 1.66 | 0.66 | -0.53 | -0.03 |
| H10 | -1.00 | -2.26 | 0.39 | 0.05 | 0.25 | -0.01 |
| H11 | -0.48 | -2.00 | 2.72 | -0.14 | 0.28 | -0.40 |
| H12 | 2.21 | 0.74 | 0.48 | -0.54 | -0.28 | 0.05 |
| H13 | 0.52 | 1.17 | 0.35 | -0.77 | 0.44 | 0.36 |
| H14 | 1.90 | -0.95 | -1.42 | -0.71 | 1.13 | 0.47 |
| H15 | 0.27 | 1.61 | -1.97 | -0.14 | 0.47 | -0.26 |
| H16 | 0.93 | 0.47 | -3.25 | 0.30 | 0.09 | -0.21 |

C=CO[C@@H](Cl)/C=C/C(F)(F)F:

Energy above the relaxed shape: 1.17 eV

| atom | x (Å) | y (Å) | z (Å) | Fx (eV/Å) | Fy (eV/Å) | Fz (eV/Å) |
| --- | --- | --- | --- | --- | --- | --- |
| C1 | -0.17 | 3.20 | -0.10 | 0.24 | 5.91 | 0.62 |
| C2 | 0.76 | 2.33 | 0.03 | 2.54 | 1.02 | 0.85 |
| O3 | 0.68 | 1.05 | -0.10 | -1.00 | -4.49 | -1.16 |
| C4 | -0.59 | 0.48 | -0.43 | -0.84 | 4.10 | 1.07 |
| Cl5 | -1.13 | 0.89 | -2.15 | 0.47 | -0.49 | 0.64 |
| C6 | -0.63 | -0.91 | -0.15 | 2.20 | -3.06 | 0.41 |
| C7 | 0.43 | -1.67 | 0.25 | -4.03 | 0.60 | -1.20 |
| C8 | 0.28 | -3.13 | 0.52 | 3.46 | 1.85 | 0.00 |
| F9 | -0.82 | -3.67 | 0.27 | -3.46 | -0.99 | -0.06 |
| F10 | 0.67 | -3.30 | 1.77 | -0.43 | -0.60 | 1.57 |
| F11 | 1.18 | -3.80 | -0.19 | 1.08 | -0.57 | -1.04 |
| H12 | -1.09 | 3.03 | -0.52 | -1.89 | -0.23 | -0.53 |
| H13 | 0.16 | 4.33 | 0.12 | -1.01 | -2.82 | -0.62 |
| H14 | 1.76 | 2.64 | 0.30 | 0.10 | -0.17 | 0.18 |
| H15 | -1.37 | 1.06 | 0.19 | 1.14 | -1.02 | -0.92 |
| H16 | -1.51 | -1.47 | -0.31 | -1.11 | 0.05 | -0.29 |
| H17 | 1.33 | -1.25 | 0.45 | 2.55 | 0.92 | 0.49 |

N#C/C=C\CC(=O)O:

Energy above the relaxed shape: 1.70 eV

| atom | x (Å) | y (Å) | z (Å) | Fx (eV/Å) | Fy (eV/Å) | Fz (eV/Å) |
| --- | --- | --- | --- | --- | --- | --- |
| N1 | -2.61 | -1.15 | 1.91 | -3.92 | -0.53 | 0.23 |
| C2 | -1.51 | -0.94 | 1.84 | 5.57 | 0.54 | -0.49 |
| C3 | -0.02 | -0.82 | 1.79 | -2.65 | 0.51 | -2.19 |
| C4 | 0.61 | -0.50 | 0.64 | 3.73 | -1.43 | 7.80 |
| C5 | 0.04 | -0.26 | -0.52 | -5.99 | 5.24 | -7.41 |
| C6 | 0.54 | 1.14 | -1.26 | -3.51 | -5.68 | -0.04 |
| O7 | 1.45 | 1.77 | -0.96 | 3.69 | 2.86 | 1.38 |
| O8 | -0.23 | 1.33 | -2.33 | 1.74 | 2.95 | -1.91 |
| H9 | 0.41 | -1.03 | 2.70 | 1.34 | -0.31 | 1.65 |
| H10 | 1.71 | -0.40 | 0.69 | -0.70 | -0.16 | 0.04 |
| H11 | -1.12 | -0.05 | -0.56 | 1.92 | -0.54 | 0.85 |
| H12 | 0.05 | -1.03 | -1.24 | 0.76 | -1.06 | -1.22 |
| H13 | 0.29 | 2.13 | -2.82 | -2.00 | -2.39 | 1.30 |